Calculated vibrations of O=C1O[C@@H](F)C[C@@H]1[N+](=O)[O-], C4H4FNO4 (isolated molecules, harmonic):

Frequencies (harmonic, cm-1): 45, 70, 116, 168, 253, 371, 467, 474, 518, 551, 688, 714, 771, 819, 862, 919, 962, 1013, 1061, 1108, 1130, 1166, 1228, 1285, 1313, 1357, 1385, 1398, 1408, 1485, 1630, 1892, 3098, 3146, 3158, 3172
Zero-point energy: 2.554 eV
Entropy at 298.15 K (vibrations below 60 cm^-1 counted as 60): 384.5 J/(mol K)
Rotational constants (GHz): 2.474, 1.025, 0.877